Geometry, computed (isolated molecules, Å, at the energy minimum):

C#C[C@@H]1CCCO[C@@](C(=O)N[C@H]2CC[C@@H]3SC[C@]23N)(C(C)(C)C)N1, C18H29N3O2S

53
C#C[C@@H]1CCCO[C@@](C(=O)N[C@H]2CC[C@@H]3SC[C@]23N)(C(C)(C)C)N1
H -1.586 3.810 -1.478
H 1.104 0.034 -1.691
C 4.493 -1.163 1.083
C -4.132 2.803 -0.767
H -3.714 3.686 -0.287
O 0.786 1.828 0.767
H 2.101 -2.258 2.603
N 2.268 -0.369 0.855
H -1.517 2.668 -3.654
H 4.386 -1.812 -1.407
S -4.265 2.976 -2.582
H -3.809 0.376 0.597
H 3.726 -0.185 -1.400
C -3.016 1.639 -2.441
N -0.993 0.762 -0.126
C 1.072 -2.516 2.354
H -1.858 -0.838 1.676
C -3.148 1.611 -0.889
H -0.971 1.171 -2.890
C 0.856 -0.605 0.710
H 2.203 -2.797 -1.871
O 0.522 -1.467 -0.372
C 0.260 -1.270 1.996
C 1.006 -1.055 -1.649
H 0.238 -1.348 -2.366
H 1.064 -3.243 1.542
C 0.357 -0.278 3.155
H 2.506 0.592 0.653
H -0.071 2.912 -1.379
H -1.439 -0.122 -0.314
N -3.615 0.330 -0.397
H 6.455 -0.874 2.182
C 5.540 -1.008 1.660
H 1.378 0.083 3.268
H 2.527 -1.541 -3.056
C -1.199 -1.693 1.818
C 0.216 0.788 0.464
H 2.856 -2.330 0.551
H -0.295 0.583 3.005
C 2.323 -1.719 -1.997
H 0.625 -2.987 3.230
H -3.328 0.727 -2.944
C -1.585 2.064 -2.751
H -1.806 2.542 0.578
H 0.055 -0.773 4.078
H -1.526 -2.208 2.723
H -1.321 -2.372 0.976
H -5.076 2.537 -0.295
H -4.483 0.081 -0.856
C 3.234 -1.329 0.345
C -1.147 2.811 -1.491
C -1.751 1.975 -0.355
C 3.497 -1.228 -1.165

Rotational constants (GHz): 0.465, 0.128, 0.118

CSC=C=CCSC, C6H10S2

18
CSC=C=CCSC
H -0.920 -0.169 -1.951
H 2.085 2.772 0.443
S -3.098 -1.031 -1.401
C -1.492 -1.060 -2.201
H 3.523 2.097 -0.339
C -0.122 -0.926 1.104
H -0.934 -1.946 -1.905
C -2.607 -0.962 0.282
H 1.201 0.378 2.174
H -0.018 1.210 1.183
C 0.652 0.353 1.232
C 2.748 1.910 0.400
S 1.852 0.440 -0.126
H 0.409 -1.848 1.317
H -3.440 -0.916 0.973
H 3.214 1.752 1.371
C -1.371 -0.965 0.713
H -1.682 -1.088 -3.271

Rotational constants (GHz): 3.031, 0.586, 0.524

C[Si](C)(C)NC(=O)NBr, C4H11BrN2OSi

20
C[Si](C)(C)NC(=O)NBr
H -2.376 1.464 0.155
H -1.339 2.178 -1.085
Br 2.323 2.304 2.575
H 0.285 1.474 1.232
H 0.946 0.556 -2.324
H 1.284 -1.086 -1.764
H -0.119 -0.771 -2.792
O 1.873 -1.211 0.925
C -1.343 -1.658 0.112
H -0.582 -2.388 0.385
C -1.807 1.252 -0.751
C 0.490 -0.372 -1.979
H -1.963 -2.088 -0.677
Si -0.545 -0.087 -0.466
N 2.218 0.446 2.410
N 0.468 0.572 0.822
H -2.517 0.945 -1.520
H 3.153 0.062 2.448
H -1.978 -1.483 0.981
C 1.528 -0.109 1.315

Rotational constants (GHz): 1.760, 0.440, 0.397

COc1ccc(C2CC2)o1, C8H10O2

20
COc1ccc(C2CC2)o1
H -0.842 2.639 -1.597
H 0.374 -3.597 3.049
H 2.242 2.889 -1.391
C 0.042 -1.292 0.866
H 1.073 2.741 0.003
H 0.306 2.772 -3.004
C -1.200 0.048 -0.386
C 0.107 0.271 -0.659
C -1.257 -0.979 0.621
C 1.296 2.517 -1.029
H -0.888 -3.526 1.795
C -0.238 -2.938 2.444
C 0.826 1.182 -1.552
H -2.127 -1.411 1.078
H -2.033 0.546 -0.852
O 0.887 -0.561 0.120
C 0.145 2.447 -1.989
O 0.660 -2.156 1.673
H -0.846 -2.300 3.087
H 1.473 0.707 -2.277

Rotational constants (GHz): 4.482, 0.706, 0.639

COc1ccc([C@@H]2CC[C@H]2C(F)F)cc1, C12H14F2O

29
COc1ccc([C@@H]2CC[C@H]2C(F)F)cc1
H -1.475 -0.603 3.003
F 0.752 -2.304 -3.866
C 1.164 -0.749 -2.156
H 0.438 -0.059 -2.588
H -4.134 1.578 3.980
H -2.010 2.645 0.266
H 3.448 0.500 -0.481
H -3.664 -0.025 3.375
C 0.264 0.105 0.168
C -3.316 0.988 3.582
F 1.640 -3.051 -2.014
C 2.557 0.487 -1.105
C -1.196 -0.068 2.109
C -0.140 -0.542 1.329
C 0.753 -2.144 -2.512
H -2.505 0.950 4.312
C -1.477 1.750 0.553
C 1.392 -0.431 -0.656
H 2.784 0.270 -3.352
O -2.906 1.640 2.396
H 3.298 -1.130 -2.387
C 2.608 -0.290 -2.438
H -0.235 -2.415 -2.141
H -0.143 1.798 -1.103
C -0.428 1.264 -0.205
H 1.808 -1.318 -0.175
H 0.378 -1.440 1.641
C -1.867 1.084 1.718
H 2.210 1.509 -1.255

Rotational constants (GHz): 1.367, 0.256, 0.244

CC(=O)N[C@@H](F)N(c1ccn[nH]1)C(F)(F)C(F)F, C8H9F5N4O

27
CC(=O)N[C@@H](F)N(c1ccn[nH]1)C(F)(F)C(F)F
N 1.972 -0.506 -0.407
O 0.896 0.477 -2.127
C 1.865 0.435 -1.382
H -4.671 -1.106 -0.645
C -3.613 -0.916 -0.589
H 0.460 -1.752 -1.057
F -0.264 1.976 2.915
C -1.504 -0.775 -0.008
F 1.220 -0.171 2.195
H -1.490 1.523 1.406
H -2.911 -1.746 1.377
C 2.992 1.422 -1.467
H 2.695 -0.437 0.287
N -1.723 -0.209 -1.218
C 0.867 -1.375 -0.123
F 1.385 -2.421 0.597
H -1.007 0.183 -1.818
F 0.361 1.999 0.823
H 3.915 1.040 -1.035
C -0.455 1.397 1.718
C -0.062 -0.084 1.800
N -0.225 -0.769 0.573
H 3.149 1.688 -2.507
H 2.694 2.319 -0.924
N -3.003 -0.308 -1.603
C -2.718 -1.245 0.447
F -0.823 -0.638 2.773

Rotational constants (GHz): 0.483, 0.413, 0.331